Geometry (computed, gas phase, Å, at the energy minimum):

14
C5H7ClO
Cl -3.21 -0.48 0.15
C -0.69 -0.21 1.06
C -1.95 -0.52 1.33
O 1.52 -0.47 -1.98
H 0.01 -0.27 1.89
H 1.39 1.56 0.67
H 1.14 -1.32 -2.20
C -0.14 0.21 -0.24
H -2.29 -0.82 2.30
H -0.85 0.29 -1.06
H 1.79 -0.84 0.08
H 1.02 1.90 -1.09
C 1.25 -0.22 -0.63
C 1.01 1.20 -0.27
SMILES: O[C@H]1C[C@@H]1/C=C\Cl